**Computed conformers (isolated molecules, atoms numbered as in the SMILES, hydrogens last, ±0.1 kcal/mol)**

CCc1ccnc(OC[C@@H]2CN2)n1:

conformer,shape,ΔE (kcal/mol)
1,C1-C2-C3-C4 113°; N6-C7-O8-C9 -179°; C7-O8-C9-C10 -85°; O8-C9-C10-C11 155°; hydrogen bond N12-H···N13 2.27 Å,0.00
2,C1-C2-C3-C4 -105°; N6-C7-O8-C9 2°; C7-O8-C9-C10 179°; O8-C9-C10-C11 33°,0.15
3,C1-C2-C3-C4 108°; N6-C7-O8-C9 -180°; C7-O8-C9-C10 179°; O8-C9-C10-C11 31°,0.21
4,C1-C2-C3-C4 -108°; N6-C7-O8-C9 -1°; C7-O8-C9-C10 -180°; O8-C9-C10-C11 -90°,0.39
5,C1-C2-C3-C4 104°; N6-C7-O8-C9 -1°; C7-O8-C9-C10 178°; O8-C9-C10-C11 -91°,0.42

CP(C)c1ccccc1S(C)(=O)=O:

conformer,shape,ΔE (kcal/mol)
1,C1-P2-C4-C5 -10°; C8-C9-S10-C11 108°,0.00
2,C1-P2-C4-C5 112°; C8-C9-S10-C11 96°,5.80
3,C1-P2-C4-C5 -51°; C8-C9-S10-C11 0°,6.90

C[Si](C)(C)[C@@H](O)/C=C/O:

conformer,shape,ΔE (kcal/mol)
1,C1-Si2-C5-O6 -66°; Si2-C5-O6-H20 173°; Si2-C5-C7-C8 122°; C7-C8-O9-H23 0°,0.00
2,C1-Si2-C5-O6 -179°; Si2-C5-O6-H20 178°; Si2-C5-C7-C8 -100°; C7-C8-O9-H23 -1°,0.88
3,C1-Si2-C5-O6 -59°; Si2-C5-O6-H20 180°; Si2-C5-C7-C8 -101°; C7-C8-O9-H23 177°,1.65
4,C1-Si2-C5-O6 -68°; Si2-C5-O6-H20 -50°; Si2-C5-C7-C8 116°; C7-C8-O9-H23 -1°,2.02
5,C1-Si2-C5-O6 176°; Si2-C5-O6-H20 -56°; Si2-C5-C7-C8 -112°; C7-C8-O9-H23 175°,3.01

C[Si](C)(C)[C@@H](O)/C=C\O:

conformer,shape,ΔE (kcal/mol)
1,C1-Si2-C5-O6 63°; Si2-C5-O6-H20 -171°; Si2-C5-C7-C8 -89°; C7-C8-O9-H23 -7°; hydrogen bond O9-H···O6 1.92 Å,0.00
2,C1-Si2-C5-O6 56°; Si2-C5-O6-H20 -48°; Si2-C5-C7-C8 -94°; C7-C8-O9-H23 -10°; hydrogen bond O9-H···O6 1.86 Å,1.43
3,C1-Si2-C5-O6 60°; Si2-C5-O6-H20 64°; Si2-C5-C7-C8 -160°; C7-C8-O9-H23 10°; hydrogen bond O9-H···O6 1.90 Å,2.16
4,C1-Si2-C5-O6 54°; Si2-C5-O6-H20 169°; Si2-C5-C7-C8 107°; C7-C8-O9-H23 0°,3.68
5,C1-Si2-C5-O6 178°; Si2-C5-O6-H20 178°; Si2-C5-C7-C8 102°; C7-C8-O9-H23 173°,4.10

CO[C@@]1([N+](=O)[O-])CCN[C@@H](NC(=O)c2nnon2)C1:

conformer,shape,ΔE (kcal/mol)
1,C1-O2-C3-N4 62°; O2-C3-N4-O5 60°; N9-C10-N11-C12 -71°; C10-N11-C12-O13 -4°; N11-C12-C14-N15 179°; O2 on C3 equatorial; N4 on C3 axial; N11 on C10 equatorial,0.00
2,C1-O2-C3-N4 65°; O2-C3-N4-O5 48°; N9-C10-N11-C12 -155°; C10-N11-C12-O13 1°; N11-C12-C14-N15 2°; O2 on C3 equatorial; N4 on C3 axial; N11 on C10 equatorial,0.48
3,C1-O2-C3-N4 -74°; O2-C3-N4-O5 -90°; N9-C10-N11-C12 58°; C10-N11-C12-O13 3°; N11-C12-C14-N15 3°; O2 on C3 equatorial; N4 on C3 axial; N11 on C10 equatorial; hydrogen bond N9-H···O13 2.28 Å,0.84
4,C1-O2-C3-N4 -76°; O2-C3-N4-O5 -92°; N9-C10-N11-C12 58°; C10-N11-C12-O13 3°; N11-C12-C14-N15 -179°; O2 on C3 equatorial; N4 on C3 axial; N11 on C10 equatorial; hydrogen bond N9-H···O13 2.27 Å,1.04
5,C1-O2-C3-N4 69°; O2-C3-N4-O5 14°; N9-C10-N11-C12 -163°; C10-N11-C12-O13 -9°; N11-C12-C14-N15 177°; O2 on C3 axial; N4 on C3 equatorial; N11 on C10 axial,1.24

CO[C@@]1([N+](=O)[O-])CCN[C@H](NC(=O)c2nnon2)C1:

conformer,shape,ΔE (kcal/mol)
1,C1-O2-C3-N4 74°; O2-C3-N4-O5 8°; N9-C10-N11-C12 160°; C10-N11-C12-O13 -4°; N11-C12-C14-N15 178°; O2 on C3 axial; N4 on C3 equatorial; N11 on C10 equatorial,0.00
2,C1-O2-C3-N4 -74°; O2-C3-N4-O5 177°; N9-C10-N11-C12 121°; C10-N11-C12-O13 2°; N11-C12-C14-N15 2°; O2 on C3 axial; N4 on C3 equatorial; N11 on C10 equatorial,1.08
3,C1-O2-C3-N4 -74°; O2-C3-N4-O5 178°; N9-C10-N11-C12 129°; C10-N11-C12-O13 0°; N11-C12-C14-N15 -179°; O2 on C3 axial; N4 on C3 equatorial; N11 on C10 equatorial,1.28
4,C1-O2-C3-N4 -74°; O2-C3-N4-O5 -4°; N9-C10-N11-C12 142°; C10-N11-C12-O13 -2°; N11-C12-C14-N15 -179°; O2 on C3 axial; N4 on C3 equatorial; N11 on C10 equatorial,1.35
5,C1-O2-C3-N4 58°; O2-C3-N4-O5 71°; N9-C10-N11-C12 73°; C10-N11-C12-O13 7°; N11-C12-C14-N15 -179°; hydrogen bond N11-H···O6 2.10 Å,4.73